A distorted molecule: computed forces (nN, ±0.014) and positions (pm); atoms in the order of the SMILES, hydrogens last

**C=C/C=C(\Oc1ccccc1)C(=O)S(C)(=O)=O**

Energy above the relaxed shape: 63 zJ

{"atoms": ["C", "C", "C", "C", "O", "C", "C", "C", "C", "C", "C", "C", "O", "S", "C", "O", "O", "H", "H", "H", "H", "H", "H", "H", "H", "H", "H", "H", "H"],
 "forces": [[0.006, -0.021, -0.031], [-0.008, 0.038, 0.001], [-0.018, 0.019, 0.007], [0.047, -0.001, -0.008], [-0.24, 0.307, 0.448], [2.57, -0.67, -3.001], [-7.998, -5.553, 5.314], [1.938, 3.661, -0.117], [0.322, 0.73, 0.053], [0.001, 0.0, -0.022], [0.396, -0.189, -0.498], [-0.015, 0.015, -0.025], [0.001, 0.01, 0.011], [0.102, 0.063, 0.015], [-0.003, -0.006, -0.017], [-0.069, -0.028, 0.009], [-0.019, -0.039, -0.007], [0.001, 0.007, 0.013], [0.003, -0.005, 0.011], [0.0, -0.003, 0.015], [-0.009, 0.003, -0.004], [2.983, 1.899, -2.044], [-0.101, -0.296, -0.039], [0.063, 0.01, -0.059], [-0.016, -0.008, 0.013], [0.067, 0.053, -0.046], [-0.005, -0.007, -0.005], [-0.002, 0.008, 0.013], [0.0, 0.007, -0.002]],
 "positions": [[183.7, -386.9, 84.3], [110.3, -276.2, 102.0], [43.1, -211.2, -8.2], [-33.6, -101.2, 5.9], [-60.4, -49.8, 129.6], [-23.0, 81.6, 151.8], [-81.5, 152.7, 249.1], [-53.5, 278.1, 285.1], [47.3, 342.2, 213.6], [112.6, 274.6, 111.4], [78.5, 143.3, 80.0], [-103.9, -36.6, -105.9], [-190.5, 46.3, -94.3], [-47.6, -77.4, -276.8], [-157.8, 20.6, -373.1], [85.4, -24.7, -289.3], [-72.6, -216.0, -304.4], [194.3, -431.8, -13.5], [234.3, -434.4, 167.0], [99.6, -231.8, 200.0], [52.9, -254.6, -106.8], [-168.0, 96.2, 307.8], [-105.1, 330.0, 364.6], [74.5, 444.0, 237.4], [191.3, 323.4, 55.6], [130.5, 90.5, 1.2], [-144.2, 125.3, -348.1], [-128.6, 0.6, -476.0], [-259.8, -11.7, -354.8]]}